Reaction enthalpies from bond strengths (calculated, gas phase, 298.15 K, bond dissociation enthalpies in kJ/mol, ±2 kJ/mol)

Cc1ccc(C(=O)C2CO2)cc1 + chloromethane, CCl -> methane, C + Cc1ccc(C(=O)C2CO2)cc1Cl: ΔH -19.5 kJ/mol
  broken: H-C in Cc1ccc(C(=O)C2CO2)cc1 475.3, C-Cl in chloromethane, CCl 349.7
  formed: H-C in methane, C 438.0, C-Cl in Cc1ccc(C(=O)C2CO2)cc1Cl 406.5

NC(=O)C(=O)C1CO1 + chlorine, ClCl -> hydrogen chloride, Cl + NC(=O)C(=O)C1OC1Cl: ΔH -123.4 kJ/mol
  broken: H-C in NC(=O)C(=O)C1CO1 435.9, Cl-Cl in chlorine, ClCl 242.0
  formed: H-Cl in hydrogen chloride, Cl 431.1, C-Cl in NC(=O)C(=O)C1OC1Cl 370.2

O=C(C(F)F)C1CO1 + methane, C -> CC(=O)C(F)F + ethylene oxide, C1CO1: ΔH 7.0 kJ/mol
  broken: C-C in O=C(C(F)F)C1CO1 374.1, C-H in methane, C 438.0
  formed: C-C in CC(=O)C(F)F 370.3, C-H in ethylene oxide, C1CO1 434.8

O=C(C1CO1)C1CO1 + hydrogen chloride, Cl -> O=C(C1CO1)C1(Cl)CO1 + hydrogen, [H][H]: ΔH 70.5 kJ/mol
  broken: C-H in O=C(C1CO1)C1CO1 405.6, Cl-H in hydrogen chloride, Cl 431.1
  formed: C-Cl in O=C(C1CO1)C1(Cl)CO1 330.8, H-H in hydrogen, [H][H] 435.4